# Isomers, calculated (gas phase, 298.15 K)

## C7H10ClNO2 (±0.5 kcal/mol)

| isomer | relative enthalpy (kcal/mol) |
| --- | --- |
| C=CO[C@@H](/C=C/Cl)NC(C)=O | 18.8 |
| C=CO[C@@H](/C=C\C(N)=O)CCl | 16.2 |
| N#CCCC(=O)C[C@@H](O)CCl | 0.0 |

## C5H6ClNOS (±0.4 kcal/mol)

| isomer | relative enthalpy (kcal/mol) |
| --- | --- |
| C[S@@](=O)c1ccc(Cl)[nH]1 | 13.9 |
| N#CCC(=S)OCCCl | 6.9 |
| N#CCCC(=S)OCCl | 5.5 |
| CCSc1nc(Cl)co1 | 2.7 |
| OCCc1cnsc1Cl | 0.0 |

## C14H18O2 (±0.7 kcal/mol)

| isomer | relative enthalpy (kcal/mol) |
| --- | --- |
| C=C[C@@H](OC/C=C/COC)c1ccccc1 | 65.9 |
| C=C[C@@H](OC/C=C/OC)c1ccc(C)cc1 | 58.6 |
| C=C[C@@H](CC)OC/C=C\Oc1ccccc1 | 58.1 |
| C=C[C@@H](CC(C)=O)C[C@H](C=C)c1ccco1 | 54.7 |
| C=C[C@@H](CO)OC/C=C/Cc1ccccc1 | 53.4 |
| C=C[C@@H](O)C[C@@H](C=C)c1ccc(OC)cc1 | 51.9 |
| C=C[C@@H](CCO)OC/C=C\c1ccccc1 | 51.2 |
| C=C(CCO)CO/C=C\c1ccc(C)cc1 | 46.4 |
| C=C[C@@H](CC)OC(=O)CCc1ccccc1 | 15.5 |
| CC(C)(C)[C@@H]1COC(=O)[C@H]1c1ccccc1 | 0.5 |
| CC(C)[C@@H]1C(=O)OC[C@H]1Cc1ccccc1 | 0.1 |
| CC(C)[C@@H]1COC(=O)[C@H]1Cc1ccccc1 | 0.0 |

## C7H9NO2S (±0.2 kcal/mol)

| isomer | relative enthalpy (kcal/mol) |
| --- | --- |
| C#CCCC(=O)/N=C/[S@@](C)=O | 1.3 |
| C#CCCC(=O)/N=C\[S@@](C)=O | 0.0 |

## C9H16F2N2O (±0.6 kcal/mol)

| isomer | relative enthalpy (kcal/mol) |
| --- | --- |
| CO[C@@]12CCNC[C@]1(C(F)F)CCN2 | 3.9 |
| NC[C@@]12CO[C@@H](C(F)F)C[C@@H]1CCN2 | 0.0 |

## C6H10N2O4 (±0.2 kcal/mol)

| isomer | relative enthalpy (kcal/mol) |
| --- | --- |
| CC(=O)N[C@@H]1CO[C@@H]([N+](=O)[O-])C1 | 1.8 |
| CC(=O)N[C@@H]1CO[C@H]([N+](=O)[O-])C1 | 0.0 |

## C7H11F2N (±0.2 kcal/mol)

| isomer | relative enthalpy (kcal/mol) |
| --- | --- |
| CC(C)/N=C\C=C/C(F)F | 7.0 |
| CC(C)/N=C\C=C\C(F)F | 4.4 |
| CC(C)/N=C/C=C\C(F)F | 3.4 |
| CC(C)/N=C/C=C/C(F)F | 0.0 |

## C15H24N2O3S (±0.3 kcal/mol)

| isomer | relative enthalpy (kcal/mol) |
| --- | --- |
| O=C(N[C@@H]1[C@@H](S)CC[C@@H]1/C=N\O)[C@H]1CO[C@@H]2CCCC[C@H]12 | 2.7 |
| O=C(N[C@@H]1[C@@H](S)CC[C@@H]1/C=N/O)[C@H]1CO[C@H]2CCCC[C@H]21 | 2.6 |
| O=C(N[C@@H]1[C@H](/C=N/O)CC[C@@H]1S)[C@H]1CO[C@@H]2CCCC[C@H]12 | 1.0 |
| O=C(N[C@@H]1[C@@H](S)CC[C@@H]1/C=N\O)[C@@H]1CO[C@H]2CCCC[C@H]21 | 0.0 |